Geometry, calculated (gas phase, Å, at the energy minimum)

23
C6H12N2O3
H -2.0587 0.1966 -1.0529
C 0.0538 0.6157 0.3646
H -0.2827 1.4424 -0.2766
N 1.2346 -1.4778 -2.4406
H -2.6057 -1.1973 -0.0960
H -1.1890 1.5282 2.6828
N 0.3806 -0.8132 -1.5650
C -0.8341 -1.5561 -1.2450
H -0.5906 -2.4568 -0.6724
C 0.6640 1.1646 1.6365
H -0.5932 2.9197 1.7798
H -1.3231 -1.8462 -2.1689
H 1.4659 -1.0036 0.2341
H 1.5726 1.7092 1.3715
H 0.9636 0.3223 2.2631
C -0.2922 2.0718 2.3956
O 0.7346 -2.3157 -3.1720
O 2.4051 -1.1361 -2.4400
C -1.7319 -0.6456 -0.4333
H 0.1766 2.4620 3.2969
C 1.0558 -0.2206 -0.4134
O -1.0747 -0.1671 0.7212
H 1.8685 0.4035 -0.7701

Structure: CC[C@H]1CN([N+](=O)[O-])CCO1

27
C9H14O3S
O 1.9668 2.5228 -2.8690
H 0.3193 2.5744 -4.1058
O -2.5053 -1.4773 4.9597
H 1.4354 1.2404 -4.3917
H -1.7447 -4.1809 4.8928
H -0.2757 -3.1699 4.8935
C 0.1635 0.9801 -2.7063
H 2.1367 4.1134 -4.1862
H 3.4909 3.8311 -3.0704
H 1.1431 1.4311 -0.9126
C -1.1245 -1.0027 1.5725
H -0.6271 0.4165 -3.1903
H -1.2516 -0.5589 -1.0417
C -0.2933 -0.1315 0.7760
H -0.2590 -0.6414 3.4988
C 2.7496 3.3488 -3.7000
C -1.0996 -3.5438 4.2918
H -0.7432 -4.0749 3.4143
H 0.4887 0.4272 1.2777
O -3.0863 -2.6865 2.8633
C 0.3520 0.8632 -1.3853
S -2.1032 -2.1832 3.7784
C 0.9759 1.8511 -3.6016
H 3.2577 2.7628 -4.4716
C -0.4615 0.0043 -0.5546
C -0.9925 -1.1616 2.8970
H -1.9121 -1.5546 1.0711

Structure: COC/C=C/C=C/C=C/S(C)(=O)=O

27
C9H14O3S
H -2.1967 3.4960 -1.6149
H -1.8810 -4.5995 1.6516
C 0.6676 1.5838 -0.6133
H 2.5697 -1.0907 -1.6260
H -2.2392 -3.1556 2.6244
H -0.0415 1.1359 0.0718
O 0.0806 5.0413 0.5457
H -0.0422 -4.4640 0.1364
H 1.2601 3.4652 -1.4479
C -1.4435 -3.7647 2.2074
H 0.1445 -0.9740 0.3269
C 0.3613 -3.6427 0.7456
H -1.1784 4.9370 -1.9493
S -0.5847 3.8658 0.0649
O -0.6817 -2.9348 1.3607
C -1.7174 4.3740 -1.1925
C 1.7800 -0.5826 -1.0842
C 1.1701 -2.7332 -0.1143
H 2.3506 1.2497 -1.9269
H -0.8314 -4.1658 3.0205
C 1.6587 0.7515 -1.2594
H 1.9800 -3.2014 -0.6640
C 0.5895 2.9077 -0.8070
O -1.2932 3.0096 0.9713
H 1.0097 -4.1039 1.5044
H -2.4476 5.0115 -0.6984
C 0.9562 -1.4160 -0.2336

Structure: COC/C=C/C=C\C=C\S(C)(=O)=O